Conformers, computed (isolated molecules, atoms numbered as in the SMILES, hydrogens last, ±0.4 kJ/mol)

C/C=N/OC(=O)CCCO

conformer	shape	relative energy (kJ/mol)
1	C2-N3-O4-C5 -175°; N3-O4-C5-O6 1°; O4-C5-C7-C8 -99°; C5-C7-C8-C9 -49°; C7-C8-C9-O10 -50°; hydrogen bond O10-H···O6 2.15 Å	0.0
2	C2-N3-O4-C5 178°; N3-O4-C5-O6 0°; O4-C5-C7-C8 170°; C5-C7-C8-C9 -80°; C7-C8-C9-O10 50°; hydrogen bond O10-H···O6 2.19 Å	0.4
3	C2-N3-O4-C5 -174°; N3-O4-C5-O6 -173°; O4-C5-C7-C8 -103°; C5-C7-C8-C9 66°; C7-C8-C9-O10 61°; hydrogen bond O10-H···N3 2.05 Å	0.5
4	C2-N3-O4-C5 179°; N3-O4-C5-O6 -2°; O4-C5-C7-C8 167°; C5-C7-C8-C9 -69°; C7-C8-C9-O10 -61°	2.8
5	C2-N3-O4-C5 -179°; N3-O4-C5-O6 -178°; O4-C5-C7-C8 177°; C5-C7-C8-C9 -72°; C7-C8-C9-O10 -61°	3.3

N#C/C=C/c1cccc(Cc2ccccc2)c1

conformer	shape	relative energy (kJ/mol)
1	C3-C4-C5-C6 178°; C8-C9-C10-C11 -145°; C9-C10-C11-C12 -106°	0.0
2	C3-C4-C5-C6 -4°; C8-C9-C10-C11 -136°; C9-C10-C11-C12 62°	0.8
3	C3-C4-C5-C6 0°; C8-C9-C10-C11 124°; C9-C10-C11-C12 120°	0.9
4	C3-C4-C5-C6 -1°; C8-C9-C10-C11 40°; C9-C10-C11-C12 66°	1.5
5	C3-C4-C5-C6 3°; C8-C9-C10-C11 38°; C9-C10-C11-C12 -107°	1.6

N#C/C=C\c1cccc(Cc2ccccc2)c1

conformer	shape	relative energy (kJ/mol)
1	C3-C4-C5-C6 157°; C8-C9-C10-C11 -88°; C9-C10-C11-C12 -74°	0.0
2	C3-C4-C5-C6 -179°; C8-C9-C10-C11 -119°; C9-C10-C11-C12 85°	0.3
3	C3-C4-C5-C6 -174°; C8-C9-C10-C11 62°; C9-C10-C11-C12 64°	1.3
4	C3-C4-C5-C6 -2°; C8-C9-C10-C11 -158°; C9-C10-C11-C12 -103°	2.1
5	C3-C4-C5-C6 9°; C8-C9-C10-C11 -68°; C9-C10-C11-C12 124°	3.3

CS(=O)(=O)[C@H]1CCC[C@@H](CO)N1

conformer	shape	relative energy (kJ/mol)
1	C1-S2-C5-C6 -58°; C8-C9-C10-O11 61°; C9-C10-O11-H26 45°; S2 on C5 equatorial; C10 on C9 equatorial	0.0
2	C1-S2-C5-C6 173°; C8-C9-C10-O11 -177°; C9-C10-O11-H26 -42°; S2 on C5 equatorial; C10 on C9 equatorial; hydrogen bond O11-H···N12 2.29 Å	0.1
3	C1-S2-C5-C6 172°; C8-C9-C10-O11 65°; C9-C10-O11-H26 93°; S2 on C5 equatorial; C10 on C9 equatorial	6.3
4	C1-S2-C5-C6 173°; C8-C9-C10-O11 66°; C9-C10-O11-H26 -79°; S2 on C5 equatorial; C10 on C9 equatorial	7.0
5	C1-S2-C5-C6 173°; C8-C9-C10-O11 -58°; C9-C10-O11-H26 -175°; S2 on C5 equatorial; C10 on C9 equatorial	8.4